Distorted molecules: calculated positions (nm), relaxed positions (nm), forces (kJ/mol/nm, ±9) and work on the way back, half of force times distance (kJ/mol); atoms in the order of the SMILES, hydrogens last

CCSSC[N+](=O)[O-]

15
positions, relaxed positions, forces, work
C 0.1568 0.0471 0.1609 0.1567 0.0451 0.1613 984 -1243 2514 1.7
C 0.1162 -0.0798 0.0788 0.1257 -0.0698 0.0675 7374 3980 -1720 64.6
S 0.1393 -0.0220 -0.1087 0.1426 -0.0275 -0.1086 948 -1469 1078 5.7
S 0.0068 0.1191 -0.1310 0.0075 0.1214 -0.1362 -810 313 -280 0.8
C -0.1439 0.0226 -0.1710 -0.1435 0.0322 -0.1762 -633 9641 -599 47.7
N -0.2092 -0.0139 -0.0622 -0.2076 -0.0239 -0.0531 -2084 -9190 6729 74.9
O -0.2064 -0.1574 -0.0282 -0.1957 -0.1441 -0.0343 543 4442 -2459 39.9
O -0.2594 0.0500 0.0237 -0.2643 0.0546 0.0210 -492 2682 5 7.4
H 0.1461 0.0131 0.2794 0.1471 0.0120 0.2647 510 1010 -2759 20.0
H 0.0916 0.1340 0.1497 0.0872 0.1273 0.1456 -93 -324 -218 1.7
H 0.2656 0.0819 0.1383 0.2579 0.0818 0.1456 -1850 -825 513 9.0
H 0.2025 -0.1514 0.0829 0.1974 -0.1512 0.0792 -1614 -10 248 3.7
H 0.0210 -0.0964 0.0794 0.0264 -0.1110 0.0841 -5142 -2079 596 2.7
H -0.1386 -0.0461 -0.2360 -0.1237 -0.0510 -0.2428 964 -5010 -4381 34.4
H -0.2122 0.1127 -0.2163 -0.2137 0.1042 -0.2175 1396 -1916 733 6.7

Sum of the work: 320.8 kJ/mol. Energy above the relaxed shape: 352.7 kJ/mol

C#CC/C=C\c1cccc(C(N)=O)c1

25
positions, relaxed positions, forces, work
C -0.3452 0.0395 -0.0895 -0.3452 0.0395 -0.0895 -2 0 -1 0.0
C -0.2765 -0.0567 -0.0655 -0.2765 -0.0567 -0.0655 11 14 1 0.0
C -0.1896 -0.1711 -0.0367 -0.1896 -0.1711 -0.0367 -10 -21 11 0.0
C -0.0957 -0.2045 -0.1500 -0.0957 -0.2045 -0.1500 22 4 1 0.0
C 0.0327 -0.1674 -0.1578 0.0327 -0.1674 -0.1578 -22 21 22 0.0
C 0.1029 -0.0798 -0.0625 0.1029 -0.0798 -0.0625 96 -18 28 0.0
C 0.2337 -0.1086 -0.0227 0.2337 -0.1086 -0.0227 -8 -8 -8 0.0
C 0.2997 -0.0265 0.0681 0.2997 -0.0265 0.0681 -4 -2 -15 0.0
C 0.2364 0.0858 0.1198 0.2364 0.0858 0.1198 -32 24 11 0.0
C 0.1066 0.1169 0.0797 0.1066 0.1169 0.0797 65 -51 -2 0.0
C 0.0429 0.2395 0.1377 0.0429 0.2395 0.1377 42 -9 15 0.0
N -0.0903 0.2555 0.1146 -0.0903 0.2555 0.1146 -13 -5 -6 0.0
O 0.1075 0.3209 0.2011 0.1075 0.3209 0.2011 -5 4 -6 0.0
C 0.0414 0.0348 -0.0120 0.0414 0.0348 -0.0120 3324 -871 1283 0.0
H -0.4075 0.1223 -0.1124 -0.4075 0.1223 -0.1124 1 4 1 0.0
H -0.1326 -0.1498 0.0538 -0.1326 -0.1498 0.0538 4 -4 4 0.0
H -0.2523 -0.2579 -0.0156 -0.2523 -0.2579 -0.0156 11 22 -7 0.0
H -0.1362 -0.2666 -0.2287 -0.1362 -0.2666 -0.2287 -10 -9 -8 0.0
H 0.0915 -0.2052 -0.2405 0.0915 -0.2052 -0.2405 6 -10 -15 0.0
H 0.2834 -0.1961 -0.0625 0.2834 -0.1961 -0.0625 3 -1 -1 0.0
H 0.4007 -0.0501 0.0983 0.4007 -0.0501 0.0983 -4 -3 5 0.0
H 0.2856 0.1512 0.1902 0.2856 0.1512 0.1902 14 4 4 0.0
H -0.1345 0.3323 0.1618 -0.1345 0.3323 0.1618 -3 -9 -7 0.0
H -0.1480 0.1807 0.0810 -0.1480 0.1807 0.0810 -12 -5 -13 0.0
H -0.0486 0.0590 -0.0464 -0.0565 0.0612 -0.0494 -3475 930 -1297 16.7

Sum of the work: 16.7 kJ/mol. Energy above the relaxed shape: 15.3 kJ/mol

FBCc1ccc(C(F)(F)F)cc1

20
positions, relaxed positions, forces, work
F 0.1931 -0.2299 0.1445 0.1929 -0.2321 0.1397 -749 -1183 -1012 3.8
B 0.1224 -0.3130 0.0629 0.1210 -0.3111 0.0625 -98 1851 592 1.7
C 0.0093 -0.2510 -0.0316 0.0100 -0.2516 -0.0307 824 -255 949 0.8
C -0.0097 -0.1049 -0.0240 -0.0083 -0.1029 -0.0241 -88 1564 24 1.5
C 0.0626 -0.0184 -0.1085 0.0650 -0.0182 -0.1071 98 -1555 212 0.1
C 0.0520 0.1168 -0.0996 0.0518 0.1197 -0.0982 579 2341 -534 3.0
C -0.0344 0.1744 -0.0077 -0.0359 0.1747 -0.0054 -219 -212 76 0.2
C -0.0467 0.3231 0.0068 -0.0463 0.3234 0.0085 614 90 260 0.4
F -0.1669 0.3622 0.0471 -0.1674 0.3616 0.0509 -269 -98 264 0.6
F -0.0222 0.3879 -0.1068 -0.0228 0.3865 -0.1071 190 -6 -283 0.0
F 0.0429 0.3700 0.0977 0.0423 0.3712 0.0972 -359 -139 -266 0.1
C -0.1077 0.0903 0.0753 -0.1100 0.0918 0.0780 -1052 1921 1064 4.1
C -0.0967 -0.0439 0.0695 -0.0960 -0.0459 0.0682 842 -2492 -888 3.4
H 0.1411 -0.4284 0.0659 0.1445 -0.4279 0.0674 317 -425 118 0.5
H 0.0353 -0.2798 -0.1313 0.0334 -0.2838 -0.1327 148 -298 -793 1.0
H -0.0820 -0.3037 -0.0090 -0.0833 -0.3036 -0.0063 -461 -313 110 0.4
H 0.1317 -0.0604 -0.1798 0.1330 -0.0605 -0.1799 51 -118 -127 0.0
H 0.1135 0.1860 -0.1631 0.1087 0.1842 -0.1635 -657 -928 534 2.3
H -0.1777 0.1328 0.1490 -0.1785 0.1347 0.1496 418 -67 -456 -0.4
H -0.1527 -0.1116 0.1329 -0.1543 -0.1100 0.1331 -129 320 156 0.4

Sum of the work: 23.9 kJ/mol. Energy above the relaxed shape: 23.9 kJ/mol

Cc1ccc(C(=O)C(=O)Oc2ccccc2)cc1

30
positions, relaxed positions, forces, work
C -0.5481 -0.1427 0.0003 -0.5444 -0.1395 -0.0010 2043 2681 -104 8.1
C -0.4018 -0.0969 -0.0414 -0.4055 -0.0987 -0.0405 -3166 -169 -2073 5.1
C -0.3847 -0.0346 -0.1716 -0.3828 -0.0364 -0.1638 580 -641 3082 13.1
C -0.2528 0.0022 -0.1972 -0.2553 0.0012 -0.2020 -924 429 -2793 7.6
C -0.1437 -0.0235 -0.1147 -0.1468 -0.0233 -0.1173 313 -66 522 -1.2
C -0.0072 0.0200 -0.1582 -0.0129 0.0215 -0.1610 -929 1482 -2297 7.0
O 0.0105 0.0799 -0.2662 0.0088 0.0765 -0.2668 -114 -1154 1851 1.5
C 0.1118 -0.0032 -0.0710 0.1061 -0.0070 -0.0692 673 -3033 1922 5.6
O 0.1405 -0.1167 -0.0265 0.1362 -0.1165 -0.0310 -616 3071 -1340 4.6
O 0.1759 0.1112 -0.0413 0.1721 0.1072 -0.0429 -282 -659 -631 2.4
C 0.2911 0.1001 0.0335 0.2883 0.0995 0.0344 932 1257 2541 -0.5
C 0.4018 0.0226 -0.0029 0.3958 0.0218 -0.0055 -3506 209 -2072 13.1
C 0.5150 0.0277 0.0703 0.5114 0.0240 0.0716 1874 -166 2231 -1.6
C 0.5257 0.0988 0.1910 0.5186 0.1028 0.1860 -4921 490 -3010 26.0
C 0.4044 0.1740 0.2241 0.4095 0.1804 0.2237 5087 699 4169 14.4
C 0.2926 0.1827 0.1582 0.2932 0.1789 0.1477 -671 -3594 -5839 37.3
C -0.1691 -0.0844 0.0094 -0.1682 -0.0852 0.0057 2278 386 -1157 3.0
C -0.2943 -0.1245 0.0376 -0.2968 -0.1221 0.0433 -1707 -1013 3700 11.5
H -0.6156 -0.0557 0.0036 -0.6125 -0.0545 -0.0054 260 -316 -198 1.1
H -0.5854 -0.2147 -0.0640 -0.5828 -0.2158 -0.0687 -659 -1210 -1460 3.2
H -0.5472 -0.1844 0.0962 -0.5464 -0.1797 0.1001 155 -553 1444 1.6
H -0.4735 -0.0107 -0.2316 -0.4664 -0.0172 -0.2298 770 -137 43 3.2
H -0.2405 0.0446 -0.2992 -0.2373 0.0497 -0.2968 544 -45 944 1.9
H 0.3884 -0.0414 -0.0942 0.3890 -0.0389 -0.0945 480 685 1025 0.8
H 0.5928 -0.0379 0.0393 0.5960 -0.0363 0.0419 759 -150 -164 0.9
H 0.6114 0.1087 0.2444 0.6089 0.1039 0.2452 2091 77 1494 -2.2
H 0.4129 0.2346 0.3176 0.4147 0.2421 0.3123 -72 -511 -700 -0.1
H 0.2081 0.2370 0.1769 0.2073 0.2386 0.1744 -1679 1333 818 0.7
H -0.0865 -0.1065 0.0754 -0.0851 -0.1061 0.0716 -30 26 83 -0.2
H -0.3158 -0.1687 0.1434 -0.3127 -0.1705 0.1387 436 594 -2031 4.9

Sum of the work: 172.9 kJ/mol. Energy above the relaxed shape: 176.1 kJ/mol